## Computed conformers of CN(/C=C\[N+](=O)[O-])CC1CC1 (isolated molecules, atoms numbered as in the SMILES, hydrogens last, from a machine-learned potential, ±0.1 kcal/mol)

conformer,shape,ΔE (kcal/mol)
1,C1-N2-C3-C4 15°; C3-C4-N5-O6 22°; C1-N2-C8-C9 -77°; N2-C8-C9-C10 157°,0.00
2,C1-N2-C3-C4 -14°; C3-C4-N5-O6 163°; C1-N2-C8-C9 78°; N2-C8-C9-C10 151°,0.15
3,C1-N2-C3-C4 -20°; C3-C4-N5-O6 -19°; C1-N2-C8-C9 95°; N2-C8-C9-C10 48°,0.35
4,C1-N2-C3-C4 19°; C3-C4-N5-O6 -163°; C1-N2-C8-C9 75°; N2-C8-C9-C10 156°,0.99
5,C1-N2-C3-C4 179°; C3-C4-N5-O6 -160°; C1-N2-C8-C9 -87°; N2-C8-C9-C10 -95°,1.06